## Calculated reaction thermochemistry (gas phase, 298.15 K, ±3 kJ/mol)

reaction	ΔH (kJ/mol)	ΔG (kJ/mol)
COC1CN(CO)CCO1 -> COC1CN(C=O)CCO1 + [H][H]	4.4	-31.3
N#Cc1cccc(C=CCC=O)c1 + Br -> N#Cc1cccc(CC(Br)CC=O)c1	-64.7	-15.1
CCCC=CC(C)=O + CO -> CCCC=CC(C)(O)OC	-27.0	29.4
O=C(O)CC1=CCC1 + Br -> O=C(O)CC1(Br)CCC1	-84.8	-35.8
COC(O)(C[N+](=O)[O-])OC(F)(F)F + C -> COC(C)(O)OC(F)(F)F + C[N+](=O)[O-]	3.2	-7.6
CCc1nccc(Cl)n1 + ClCl -> CCc1nc(Cl)cc(Cl)n1 + Cl	-126.7	-124.5
COCC(O)C(C)=O -> COC=CC(C)=O + O	17.7	-27.1
COOC(=O)C[Si](C)(C)C + ClCl -> C[Si](C)(C)CC(=O)OOCCl + Cl	-125.8	-121.7
COC1CCCCC1C=O + C -> C=O + COC1CCCCC1C	42.0	36.9
CC(C)(C)COC=Cc1ccncc1 + Br -> CC(C)(C)COCC(Br)c1ccncc1	-42.5	2.7
CC(=O)Nc1ncc(S)cn1 + C -> CC + O=CNc1ncc(S)cn1	29.4	25.7
CC1CCC(N(CC(C)(C)C)c2ncc[nH]2)O1 + C -> CC(C)(C)C + CC1CCC(N(C)c2ncc[nH]2)O1	15.7	11.0